## Enthalpies of isomers (computed, gas phase, 298.15 K, machine-learned potential, ±1 kJ/mol)

### C5H9BrO2

isomer: relative enthalpy (kJ/mol)
O[C@@H]1CCC[C@@H](Br)O1: 0.0
O[C@@H]1CCC[C@H](Br)O1: 7.1

### C14H15ClO2

O=C(/C=C(\O)C1CCC1)Cc1ccc(Cl)cc1: 0.0
O=C(/C=C(/O)C1CCC1)Cc1ccc(Cl)cc1: 43.8

### C7H8FN3O3S

NS(=O)(=O)c1ncnc2c1C[C@@H](O)[C@H]2F: 0.0
NS(=O)(=O)c1ncnc2c1C[C@@H](O)[C@@H]2F: 7.1